Calculated positions (Å), relaxed molecules. Atoms in the order of the SMILES, hydrogens last

**C=C(C)/C=C/C=N/C1CC1**

Bonds of each atom but hydrogen, with their lengths:
C1: C2 1.342, H11 1.080, H12 1.082
C2: C1 1.342, C3 1.500, C4 1.457
C3: C2 1.500, H13 1.087, H14 1.090, H15 1.091
C4: C2 1.457, C5 1.346, H16 1.086
C5: C4 1.346, C6 1.450, H17 1.082
C6: C5 1.450, N7 1.278, H18 1.097
N7: C6 1.278, C8 1.419
C8: N7 1.419, C9 1.505, C10 1.504, H19 1.087
C9: C8 1.505, C10 1.498, H20 1.078, H21 1.079
C10: C8 1.504, C9 1.498, H22 1.079, H23 1.078

C4=C5 E: C2 and C6 on opposite sides
C6=N7 E: C5 and C8 on opposite sides

atom	x (Å)	y (Å)	z (Å)
C1	-2.720	2.546	-2.086
C2	-1.878	1.505	-1.989
C3	-1.579	0.619	-3.162
C4	-1.228	1.221	-0.716
C5	-0.362	0.215	-0.496
C6	0.256	0.000	0.798
N7	1.081	-0.957	0.990
C8	1.641	-1.078	2.288
C9	1.931	-2.477	2.762
C10	3.058	-1.578	2.355
H11	-3.214	2.785	-3.016
H12	-2.926	3.177	-1.232
H13	-2.128	0.948	-4.041
H14	-0.514	0.629	-3.395
H15	-1.855	-0.415	-2.949
H16	-1.470	1.888	0.106
H17	-0.085	-0.479	-1.279
H18	-0.013	0.698	1.600
H19	1.329	-0.352	3.034
H20	1.792	-2.684	3.811
H21	1.655	-3.270	2.084
H22	3.693	-1.169	3.126
H23	3.533	-1.772	1.407

**O=[N+]([O-])c1ccc(CP)cc1**

Bonds of each atom but hydrogen, with their lengths:
O1: N2 1.223
N2: O1 1.223, O3 1.221, C4 1.465
O3: N2 1.221
C4: N2 1.465, C5 1.387, C11 1.387
C5: C4 1.387, C6 1.386, H12 1.078
C6: C5 1.386, C7 1.398, H13 1.082
C7: C6 1.398, C8 1.495, C10 1.396
C8: C7 1.495, P9 1.863, H14 1.090, H15 1.090
P9: C8 1.863, H16 1.413, H17 1.414
C10: C7 1.396, C11 1.386, H18 1.082
C11: C4 1.387, C10 1.386, H19 1.079

atom	x (Å)	y (Å)	z (Å)
O1	-3.325	2.170	0.736
N2	-2.396	2.303	-0.048
O3	-2.332	3.166	-0.910
C4	-1.279	1.360	0.055
C5	-0.212	1.486	-0.822
C6	0.840	0.589	-0.718
C7	0.832	-0.421	0.248
C8	1.955	-1.405	0.328
P9	1.739	-2.923	-0.730
C10	-0.259	-0.516	1.114
C11	-1.321	0.371	1.026
H12	-0.218	2.273	-1.559
H13	1.681	0.674	-1.393
H14	2.090	-1.757	1.351
H15	2.895	-0.946	0.020
H16	1.348	-2.246	-1.907
H17	0.405	-3.197	-0.351
H18	-0.276	-1.292	1.868
H19	-2.169	0.312	1.690